Conformers of CC(=O)OCCCCCCN (computed, gas phase, atoms numbered as in the SMILES, hydrogens last, machine-learned potential, ±0.4 kJ/mol)

{"conformer": "1", "shape": "C1-C2-O4-C5 -178°; C2-O4-C5-C6 104°; O4-C5-C6-C7 -65°; C5-C6-C7-C8 -67°; C6-C7-C8-C9 179°", "delta_e_kj_per_mol": 0.0}
{"conformer": "2", "shape": "C1-C2-O4-C5 179°; C2-O4-C5-C6 -83°; O4-C5-C6-C7 -178°; C5-C6-C7-C8 180°; C6-C7-C8-C9 180°", "delta_e_kj_per_mol": 1.2}
{"conformer": "3", "shape": "C1-C2-O4-C5 -179°; C2-O4-C5-C6 82°; O4-C5-C6-C7 178°; C5-C6-C7-C8 59°; C6-C7-C8-C9 51°", "delta_e_kj_per_mol": 2.7}
{"conformer": "4", "shape": "C1-C2-O4-C5 180°; C2-O4-C5-C6 178°; O4-C5-C6-C7 -59°; C5-C6-C7-C8 -60°; C6-C7-C8-C9 -176°", "delta_e_kj_per_mol": 3.0}
{"conformer": "5", "shape": "C1-C2-O4-C5 178°; C2-O4-C5-C6 180°; O4-C5-C6-C7 63°; C5-C6-C7-C8 180°; C6-C7-C8-C9 -67°", "delta_e_kj_per_mol": 3.0}